Calculated proton affinities (isolated molecules, 298.15 K, machine-learned potential, ±0.5 kcal/mol)

**FCO[SiH3]**

ion formed,atom,proton affinity (kcal/mol)
FC[OH+][SiH3],O,177.3

**F[SiH2]OCOC(F)(F)F**

ion formed,atom,proton affinity (kcal/mol)
F[SiH2][OH+]COC(F)(F)F,O,173.2
F[SiH2]OC[OH+]C(F)(F)F,O,167.7

**Fc1ccc(CO[SiH3])cc1**

ion formed,atom,proton affinity (kcal/mol)
Fc1ccc(C[OH+][SiH3])cc1,O,193.5

**N#CCO[SiH2]C1CC1**

ion formed,atom,proton affinity (kcal/mol)
[NH+]#CCO[SiH2]C1CC1,N,187.3
N#CC[OH+][SiH2]C1CC1,O,182.7